Computed positions (Å), relaxed positions (Å), forces (eV/Å, ±0.009) and work on the way back, half of force times distance (eV), a distorted molecule. Atoms in the order of the SMILES, hydrogens last

**O=C(Cc1ccc(C(F)(F)F)cc1)OO**

22
positions, relaxed positions, forces, work
O 3.025 1.405 -0.949 2.873 1.329 -0.960 -6.544 2.314 -1.344 0.417
C 1.749 1.933 -1.084 1.824 1.912 -1.083 10.321 -3.045 -2.011 0.418
C 0.821 1.965 -0.086 0.777 2.107 -0.021 -3.708 3.785 4.046 0.482
C 0.022 0.679 0.202 0.079 0.801 0.270 3.324 4.461 -0.111 0.363
C 0.680 -0.234 0.906 0.726 -0.192 1.005 0.873 -2.577 2.565 0.093
C -0.013 -1.372 1.282 0.095 -1.402 1.254 3.719 -3.775 1.633 0.235
C -1.274 -1.685 0.813 -1.189 -1.624 0.766 1.500 1.329 -0.407 0.114
C -1.906 -2.968 1.142 -1.884 -2.915 1.079 2.446 0.575 -5.177 0.205
F -2.409 -2.785 2.277 -2.487 -2.873 2.276 -2.233 -1.826 2.880 0.166
F -0.879 -3.907 1.107 -1.030 -3.944 1.114 -2.412 0.140 0.547 0.181
F -2.834 -3.263 0.094 -2.828 -3.207 0.180 1.303 -0.309 2.794 0.115
C -1.869 -0.702 0.124 -1.842 -0.642 0.032 -0.987 3.431 -1.139 0.142
C -1.240 0.626 -0.117 -1.203 0.566 -0.216 -0.724 -9.753 4.935 0.035
O 1.403 2.523 -2.197 1.435 2.464 -2.244 -1.096 0.285 -1.323 0.005
O 2.311 2.216 -3.330 2.423 2.242 -3.264 -0.130 -0.264 2.308 0.065
H 1.322 2.482 0.852 1.292 2.471 0.867 -0.834 -1.655 -1.529 0.010
H 0.152 2.850 -0.422 0.064 2.860 -0.349 0.278 -1.595 0.627 0.003
H 1.669 0.015 1.266 1.729 -0.021 1.370 0.067 -0.533 -0.095 0.007
H 0.591 -2.307 1.825 0.599 -2.172 1.820 -1.552 2.902 -1.189 0.193
H -2.865 -0.874 -0.204 -2.836 -0.823 -0.349 -0.644 0.117 -0.521 0.031
H -1.534 1.179 -0.782 -1.706 1.329 -0.794 -4.090 6.158 -6.424 0.852
H 2.870 1.706 -2.672 3.088 1.735 -2.753 1.121 -0.162 -1.063 0.163

Sum of the work: 4.295 eV. Energy above the relaxed shape: 4.494 eV